## Geometry of c1nc2c3c(ncc2[nH]1)CCCC3, C10H11N3 (calculated, isolated molecules, Å, at the energy minimum)

Rotational constants (GHz): 1.760, 0.654, 0.487

24
C10H11N3
C -1.08 -2.58 2.28
N -0.03 -2.17 1.62
C -0.48 -1.05 0.93
C 0.21 -0.20 0.07
C -0.53 0.86 -0.46
N -1.84 1.08 -0.19
C -2.49 0.27 0.63
C -1.83 -0.81 1.21
N -2.20 -1.81 2.08
C 0.11 1.86 -1.39
C 1.42 1.36 -1.98
C 2.31 0.80 -0.88
C 1.66 -0.43 -0.26
H -1.10 -3.44 2.93
H -3.53 0.48 0.82
H -3.10 -1.96 2.50
H 0.28 2.78 -0.82
H -0.61 2.11 -2.17
H 1.22 0.58 -2.72
H 1.92 2.18 -2.51
H 3.30 0.54 -1.27
H 2.46 1.56 -0.11
H 2.18 -0.75 0.64
H 1.73 -1.27 -0.96